Bond dissociation enthalpies (computed, gas phase, 298.15 K, some bonds left out, ±2 kJ/mol)

OCC(Cl)Br:

| bond | radicals formed | bond dissociation enthalpy (kJ/mol) |
| --- | --- | --- |
| O-H | [O]CC(Cl)Br + hydrogen atom, [H] | 450 |
| C-H | OC[C](Cl)Br + hydrogen atom, [H] | 408 |
| C-H | O[CH]C(Cl)Br + hydrogen atom, [H] | 398 |
| C-O | hydroxyl radical, [OH] + [CH2]C(Cl)Br | 395 |
| C-C | [CH2]O + Cl[CH]Br | 361 |
| C-Cl | OC[CH]Br + chlorine atom, [Cl] | 342 |
| C-Br | OC[CH]Cl + bromine atom, [Br] | 279 |

O=Cc1cnncn1:

| bond | radicals formed | bond dissociation enthalpy (kJ/mol) |
| --- | --- | --- |
| C-H | O=Cc1cnn[c]n1 + hydrogen atom, [H] | 464 |
| C-H | O=Cc1[c]nncn1 + hydrogen atom, [H] | 464 |
| C-H | O=[C]c1cnncn1 + hydrogen atom, [H] | 392 |
| C-C | formyl radical, [CH]=O + [c]1cnncn1 | 372 |

Cc1nnc(C(C)C)o1:

| bond | radicals formed | bond dissociation enthalpy (kJ/mol) |
| --- | --- | --- |
| C-C | methyl radical, [CH3] + CC(C)c1nn[c]o1 | 484 |
| C-C | Cc1nn[c]o1 + isopropyl radical, C[CH]C | 474 |
| C-H | [CH2]C(C)c1nnc(C)o1 + hydrogen atom, [H] | 431 |
| C-H | [CH2]c1nnc(C(C)C)o1 + hydrogen atom, [H] | 386 |
| C-H | C[C](C)c1nnc(C)o1 + hydrogen atom, [H] | 359 |
| C-C | C[CH]c1nnc(C)o1 + methyl radical, [CH3] | 326 |

C=CCCC(=O)OC=C:

| bond | radicals formed | bond dissociation enthalpy (kJ/mol) |
| --- | --- | --- |
| C-H | [CH]=COC(=O)CCC=C + hydrogen atom, [H] | 477 |
| C-H | C=[C]OC(=O)CCC=C + hydrogen atom, [H] | 472 |
| C-H | [CH]=CCCC(=O)OC=C + hydrogen atom, [H] | 465 |
| C-H | C=[C]CCC(=O)OC=C + hydrogen atom, [H] | 452 |
| C-O | C=CCCC([O])=O + vinyl radical, [CH]=C | 422 |
| C-C | vinyl radical, [CH]=C + [CH2]CC(=O)OC=C | 420 |
| C-C | [CH2]CC=C + C=CO[C]=O | 394 |
| C-H | C=CC[CH]C(=O)OC=C + hydrogen atom, [H] | 394 |
| C-H | C=C[CH]CC(=O)OC=C + hydrogen atom, [H] | 358 |
| C-O | C=CCC[C]=O + C=C[O] | 319 |
| C-C | allyl radical, [CH2]C=C + [CH2]C(=O)OC=C | 298 |

N#CCC=CCCN:

| bond | radicals formed | bond dissociation enthalpy (kJ/mol) |
| --- | --- | --- |
| C-H | N#CC[C]=CCCN + hydrogen atom, [H] | 464 |
| C-H | N#CCC=[C]CCN + hydrogen atom, [H] | 455 |
| C-C | [C]#N + [CH2]C=CCCN | 445 |
| C-C | [CH]=CCC#N + [CH2]CN | 432 |
| N-H | N#CCC=CCC[NH] + hydrogen atom, [H] | 420 |
| C-C | [CH2]C#N + [CH]=CCCN | 396 |
| C-H | N#CCC=CC[CH]N + hydrogen atom, [H] | 386 |
| C-H | N#CCC=C[CH]CN + hydrogen atom, [H] | 368 |
| C-N | [CH2]CC=CCC#N + amino radical, [NH2] | 363 |
| C-H | N#C[CH]C=CCCN + hydrogen atom, [H] | 339 |
| C-C | [CH2]C=CCC#N + [CH2]N | 288 |

CC(N=O)c1ccco1:

| bond | radicals formed | bond dissociation enthalpy (kJ/mol) |
| --- | --- | --- |
| C-H | CC(N=O)c1[c]cco1 + hydrogen atom, [H] | 503 |
| C-H | CC(N=O)c1c[c]co1 + hydrogen atom, [H] | 502 |
| C-H | CC(N=O)c1cc[c]o1 + hydrogen atom, [H] | 502 |
| C-C | C[CH]N=O + [c]1ccco1 | 334 |
| C-H | C[C](N=O)c1ccco1 + hydrogen atom, [H] | 275 |
| C-C | methyl radical, [CH3] + O=N[CH]c1ccco1 | 245 |
| C-N | C[CH]c1ccco1 + [N]=O | 100 |

CC(=C=O)CN:

| bond | radicals formed | bond dissociation enthalpy (kJ/mol) |
| --- | --- | --- |
| N-H | CC(=C=O)C[NH] + hydrogen atom, [H] | 421 |
| C-H | [CH2]C(=C=O)CN + hydrogen atom, [H] | 377 |
| C-C | methyl radical, [CH3] + NC[C]=C=O | 376 |
| C-C | C[C]=C=O + [CH2]N | 344 |
| C-H | CC(=C=O)[CH]N + hydrogen atom, [H] | 323 |
| C-N | [CH2]C(C)=C=O + amino radical, [NH2] | 312 |

FC(F)c1ncccn1:

| bond | radicals formed | bond dissociation enthalpy (kJ/mol) |
| --- | --- | --- |
| C-H | FC(F)c1nc[c]cn1 + hydrogen atom, [H] | 480 |
| C-F | fluorine atom, [F] + F[CH]c1ncccn1 | 449 |
| C-H | FC(F)c1n[c]ccn1 + hydrogen atom, [H] | 449 |
| C-C | F[CH]F + [c]1ncccn1 | 422 |
| C-H | F[C](F)c1ncccn1 + hydrogen atom, [H] | 395 |